Geometry (computed, isolated molecules, Å, at the energy minimum)

25
C10H12O3
H 2.9070 -3.2715 2.2437
C -0.9021 -0.8326 1.0250
C 0.8213 -2.4797 1.9347
H -1.5556 -0.7133 -3.7322
H 3.5473 -1.0953 0.7234
H -1.6792 -1.3706 1.5517
H -0.7079 -0.9071 -2.0977
C 0.2143 2.2556 0.3425
O -0.8042 3.0694 0.8851
O -1.0814 1.7798 -1.5428
H 0.4805 0.5702 -0.9436
C -1.2091 -0.2731 -2.8111
C -0.3495 1.1244 -0.5029
H 0.8986 2.8429 -0.2765
C -1.4391 1.0247 -2.6116
C 2.2433 -2.5381 1.8227
H -1.9617 1.6307 -3.3378
C 2.6028 -1.4693 1.0716
H 0.1744 -3.1623 2.4570
H 0.7681 1.8341 1.1776
O 1.5087 -0.7481 0.7066
H -2.3069 0.4935 0.2483
C -1.2596 0.2230 0.2799
H -1.3279 3.3895 0.1464
C 0.4177 -1.3768 1.2400
SMILES: C=CO[C@H](/C=C\c1ccco1)CO